Calculated hydration of the carbonyl group with O by substituent (gas phase, 298.15 K, machine-learned potential, ±0.7 kcal/mol)

substituent: molecule, product, reaction enthalpy (kcal/mol)
chloro: O=C(CCl)CCc1ccccc1, OC(O)(CCl)CCc1ccccc1, -7.2
fluoro: O=C(CF)CCc1ccccc1, OC(O)(CF)CCc1ccccc1, -7.3
methyl: CCC(=O)CCc1ccccc1, CCC(O)(O)CCc1ccccc1, -4.7
acetoxy: CC(=O)OCC(=O)CCc1ccccc1, CC(=O)OCC(O)(O)CCc1ccccc1, -7.1
bromo: O=C(CBr)CCc1ccccc1, OC(O)(CBr)CCc1ccccc1, -6.4
aminomethyl: NCCC(=O)CCc1ccccc1, NCCC(O)(O)CCc1ccccc1, -8.2
carboxymethyl: O=C(O)CCC(=O)CCc1ccccc1, O=C(O)CCC(O)(O)CCc1ccccc1, -6.1
phenyl: O=C(CCc1ccccc1)Cc1ccccc1, OC(O)(CCc1ccccc1)Cc1ccccc1, -5.0
cyclopropyl: O=C(CCc1ccccc1)CC1CC1, OC(O)(CCc1ccccc1)CC1CC1, -6.0
hydroxymethyl: O=C(CCO)CCc1ccccc1, OCCC(O)(O)CCc1ccccc1, -4.8
tert-butyl: CC(C)(C)CC(=O)CCc1ccccc1, CC(C)(C)CC(O)(O)CCc1ccccc1, -0.7
hydroxy: O=C(CO)CCc1ccccc1, OCC(O)(O)CCc1ccccc1, -6.6